Calculated acidities of CSc1cc2cccc(C(N)=O)c2[nH]1 (isolated molecules, 298.15 K, ±0.6 kcal/mol):

ion formed,atom,deprotonation enthalpy (kcal/mol)
CSc1cc2cccc(C(N)=O)c2[n-]1,N,333.5
CSc1cc2cccc(C([NH-])=O)c2[nH]1,N,347.7